Calculated positions (bohr), relaxed molecules. Atoms in the order of the SMILES, hydrogens last

C1: at (-5.531, -2.098, 5.243)
C2: at (-4.256, -1.113, 2.859)
C3: at (-4.319, 1.763, 2.786)
C4: at (-1.544, -2.075, 2.687)
O5: at (-1.648, -4.768, 2.854)
C6: at (-0.269, -1.318, 0.273)
C7: at (1.816, 0.107, 0.120)
Si8: at (3.347, 1.087, -2.897)
C9: at (3.110, 4.597, -3.202)
C10: at (1.703, -0.476, -5.599)
C11: at (6.752, 0.152, -2.833)
H12: at (-5.566, -4.152, 5.278)
H13: at (-4.518, -1.444, 6.919)
H14: at (-7.465, -1.401, 5.365)
H15: at (-5.263, -1.855, 1.212)
H16: at (-3.257, 2.549, 4.373)
H17: at (-3.503, 2.510, 1.050)
H18: at (-6.257, 2.441, 2.933)
H19: at (-0.472, -1.309, 4.289)
H20: at (0.028, -5.399, 2.577)
H21: at (-1.168, -2.047, -1.426)
H22: at (2.611, 0.766, 1.903)
H23: at (4.036, 5.260, -4.919)
H24: at (1.140, 5.200, -3.268)
H25: at (4.004, 5.543, -1.601)
H26: at (1.775, -2.529, -5.437)
H27: at (-0.278, 0.085, -5.702)
H28: at (2.595, 0.046, -7.383)
H29: at (7.715, 0.764, -4.549)
H30: at (7.724, 1.008, -1.228)
H31: at (6.962, -1.892, -2.678)

Bonds of each atom but hydrogen, with their lengths:
C1: C2 2.877, H12 2.055, H13 2.065, H14 2.059
C2: C1 2.877, C3 2.878, C4 2.883, H15 2.068
C3: C2 2.878, H16 2.065, H17 2.059, H18 2.058
C4: C2 2.883, O5 2.700, C6 2.833, H19 2.074
O5: C4 2.700, H20 1.812
C6: C4 2.833, C7 2.530, H21 2.056
C7: C6 2.530, Si8 3.522, H22 2.060
Si8: C7 3.522, C9 3.531, C10 3.528, C11 3.532
C9: Si8 3.531, H23 2.060, H24 2.061, H25 2.063
C10: Si8 3.528, H26 2.061, H27 2.061, H28 2.062
C11: Si8 3.532, H29 2.061, H30 2.062, H31 2.061

Double bond: C6=C7

SMILES: CC(C)[C@@H](O)/C=C/[Si](C)(C)C


C1: at (2.086, 0.375, -3.946)
C2: at (-0.343, 1.611, -3.004)
C3: at (-2.611, -0.149, -3.311)
C4: at (-0.795, 3.966, -4.634)
C5: at (-0.177, 2.549, -0.275)
O6: at (2.194, 2.552, 1.048)
C7: at (0.090, 1.294, 2.198)
C8: at (0.347, -1.419, 3.094)
C9: at (1.869, -1.280, 5.555)
C10: at (-2.305, -2.409, 3.673)
C11: at (1.709, -3.213, 1.308)
H12: at (1.898, -0.011, -5.963)
H13: at (3.687, 1.639, -3.675)
H14: at (2.506, -1.390, -3.002)
H15: at (-4.333, 0.750, -2.618)
H16: at (-2.891, -0.603, -5.303)
H17: at (-2.356, -1.911, -2.283)
H18: at (-0.911, 3.447, -6.624)
H19: at (-2.557, 4.904, -4.113)
H20: at (0.745, 5.316, -4.408)
H21: at (-1.134, 4.363, -0.085)
H22: at (-0.726, 2.422, 3.720)
H23: at (3.751, -0.525, 5.197)
H24: at (2.067, -3.158, 6.383)
H25: at (0.938, -0.066, 6.936)
H26: at (-2.191, -4.281, 4.522)
H27: at (-3.444, -2.544, 1.961)
H28: at (-3.284, -1.170, 4.999)
H29: at (3.546, -2.459, 0.772)
H30: at (0.619, -3.598, -0.389)
H31: at (2.008, -5.012, 2.270)

Bonds of each atom but hydrogen, with their lengths:
C1: C2 2.884, H12 2.062, H13 2.058, H14 2.045
C2: C1 2.884, C3 2.887, C4 2.900, C5 2.890
C3: C2 2.887, H15 2.062, H16 2.062, H17 2.056
C4: C2 2.900, H18 2.060, H19 2.063, H20 2.060
C5: C2 2.890, O6 2.715, C7 2.786, H21 2.060
O6: C5 2.715, C7 2.708
C7: C5 2.786, O6 2.708, C8 2.869, H22 2.063
C8: C7 2.869, C9 2.897, C10 2.889, C11 2.875
C9: C8 2.897, H23 2.059, H24 2.062, H25 2.061
C10: C8 2.889, H26 2.059, H27 2.061, H28 2.062
C11: C8 2.875, H29 2.057, H30 2.053, H31 2.062

SMILES: CC(C)(C)[C@@H]1O[C@@H]1C(C)(C)C


C1: at (-5.427, 0.040, -1.833)
C2: at (-3.390, 0.497, -0.929)
C3: at (-0.899, 1.082, 0.077)
C4: at (0.521, 3.032, -1.529)
O5: at (3.145, 2.605, -1.031)
C6: at (3.539, 0.219, -0.203)
O7: at (5.583, -0.622, 0.212)
C8: at (0.987, -1.110, 0.073)
C9: at (0.872, -2.750, 2.407)
F10: at (-1.472, -3.630, 2.751)
F11: at (2.414, -4.722, 2.245)
F12: at (1.489, -1.439, 4.478)
H13: at (-7.235, -0.372, -2.602)
H14: at (-1.070, 1.800, 2.003)
H15: at (0.083, 4.968, -1.019)
H16: at (0.157, 2.737, -3.535)
H17: at (0.701, -2.329, -1.566)

Bonds of each atom but hydrogen, with their lengths:
C1: C2 2.275, H13 2.007
C2: C1 2.275, C3 2.749
C3: C2 2.749, C4 2.898, C8 2.892, H14 2.063
C4: C3 2.898, O5 2.705, H15 2.049, H16 2.060
O5: C4 2.705, C6 2.556
C6: O5 2.556, O7 2.249, C8 2.891
O7: C6 2.249
C8: C3 2.892, C6 2.891, C9 2.855, H17 2.063
C9: C8 2.855, F10 2.527, F11 2.509, F12 2.528
F10: C9 2.527
F11: C9 2.509
F12: C9 2.528

Double bond: C6=O7
Triple bond: C1#C2

SMILES: C#C[C@@H]1COC(=O)[C@H]1C(F)(F)F


Si1: at (5.489, -0.945, -3.260)
C2: at (2.750, -1.344, -1.130)
C3: at (0.933, 0.419, -0.910)
C4: at (-1.279, 0.291, 0.709)
C5: at (-3.124, 2.100, 0.944)
C6: at (-5.050, 1.426, 2.685)
C7: at (-4.634, -0.890, 3.745)
S8: at (-1.916, -2.256, 2.640)
H9: at (5.606, -2.998, -5.147)
H10: at (7.886, -0.978, -1.828)
H11: at (5.230, 1.505, -4.571)
H12: at (2.578, -3.050, 0.004)
H13: at (1.056, 2.144, -2.017)
H14: at (-3.083, 3.850, -0.105)
H15: at (-6.659, 2.594, 3.129)
H16: at (-5.778, -1.866, 5.115)

Bonds of each atom but hydrogen, with their lengths:
Si1: C2 3.493, H9 2.791, H10 2.792, H11 2.791
C2: Si1 3.493, C3 2.541, H12 2.056
C3: C2 2.541, C4 2.744, H13 2.053
C4: C3 2.744, C5 2.595, S8 3.259
C5: C4 2.595, C6 2.682, H14 2.041
C6: C5 2.682, C7 2.581, H15 2.037
C7: C6 2.581, S8 3.236, H16 2.034
S8: C4 3.259, C7 3.236

Double bond: C2=C3
Aromatic bonds: C4:C5, C4:S8, C5:C6, C6:C7, C7:S8

SMILES: [SiH3]/C=C/c1cccs1